**Calculated conformers of CNc1cc(C(=O)O)c(S(N)(=O)=O)cc1Cl (isolated molecules, atoms numbered as in the SMILES, hydrogens last, from a machine-learned potential, ±0.004 eV)**

{"conformer": "1", "shape": "C1-N2-C3-C4 -9°; C4-C5-C6-O7 136°; C5-C6-O8-H22 178°; C5-C9-S10-N11 74°; C9-S10-N11-H23 -59°; hydrogen bond N11-H···O7 2.04 Å", "delta_e_ev": 0.000}
{"conformer": "2", "shape": "C1-N2-C3-C4 -11°; C4-C5-C6-O7 -141°; C5-C6-O8-H22 -178°; C5-C9-S10-N11 -78°; C9-S10-N11-H23 83°; hydrogen bond N11-H···O7 2.12 Å", "delta_e_ev": 0.047}
{"conformer": "3", "shape": "C1-N2-C3-C4 5°; C4-C5-C6-O7 42°; C5-C6-O8-H22 -177°; C5-C9-S10-N11 -80°; C9-S10-N11-H23 59°", "delta_e_ev": 0.085}
{"conformer": "4", "shape": "C1-N2-C3-C4 -11°; C4-C5-C6-O7 41°; C5-C6-O8-H22 -179°; C5-C9-S10-N11 -84°; C9-S10-N11-H23 -143°", "delta_e_ev": 0.129}
{"conformer": "5", "shape": "C1-N2-C3-C4 -10°; C4-C5-C6-O7 -124°; C5-C6-O8-H22 12°; C5-C9-S10-N11 -79°; C9-S10-N11-H23 80°; hydrogen bond N11-H···O7 2.14 Å", "delta_e_ev": 0.231}